Computed geometry (isolated molecules, Å, at the energy minimum):

27
C9H16OS
H -1.9853 -1.2912 3.2470
H -0.4632 0.4735 -3.6127
H -0.8513 2.5414 -0.4006
C -0.1595 1.0886 -2.7652
C -0.8735 0.6375 -1.4911
C 0.9197 -0.1465 0.9156
H 3.9900 -2.0069 0.0352
C 3.0068 -1.8526 0.4728
C 0.2852 1.1929 0.6959
H -2.9089 0.3371 -0.7827
H -0.5665 -0.3888 -1.2794
O 1.1116 -0.4047 2.3031
H 0.9208 1.0156 -2.6507
H 3.0583 -2.0137 1.5456
H -2.6861 0.0222 -2.5078
H 0.5231 1.9279 1.4548
C -2.3882 0.6672 -1.6813
H -1.5548 -0.6578 1.5624
H 0.2928 -1.0639 4.0071
C 0.0158 -0.8164 2.9923
C -0.4797 1.5220 -0.3466
H -2.7210 1.6811 -1.9094
S 2.5348 -0.1504 0.1185
H 0.3281 -0.9622 0.4942
C -1.2399 -0.9294 2.5570
H 2.3019 -2.5479 0.0211
H -0.4109 2.1254 -2.9948
SMILES: C=CO[C@@H](/C=C\C(C)C)SC

33
C14H17FO
H -1.7885 -3.2592 0.4521
H 3.4147 1.7234 -0.6142
H -0.4097 -2.1257 -0.8653
C -2.7195 -3.0727 -0.0575
C 0.2910 -1.5444 1.5891
H 1.8503 3.8505 -2.2400
C -0.3822 -0.3385 3.5274
F -0.2582 -0.0900 4.8420
H -2.1843 0.6351 0.8536
C 1.6680 1.7193 -1.8924
C 0.4350 -1.2914 2.9494
C 0.8722 0.7899 -1.0273
C 3.1633 1.5173 -1.6561
H -3.5195 -3.7848 0.0668
C -2.9488 -1.9989 -0.8138
C -0.6465 -0.8533 0.8283
H -3.9072 -1.8283 -1.2831
C -1.3282 0.3640 2.8021
H -0.0889 -0.2667 -2.5613
H 3.7470 2.1929 -2.2813
O -2.0970 -0.9894 -1.1251
H 0.9175 -2.2912 1.1173
H 0.2158 3.3332 -1.8063
H 0.9998 0.9088 0.0456
H -1.9481 1.0951 3.2989
C -1.4518 0.1020 1.4431
C 0.0458 -0.1458 -1.4914
C 1.2749 3.1687 -1.6139
H 1.4434 1.4891 -2.9370
H 1.1551 -1.8207 3.5551
H 1.4726 3.4225 -0.5711
C -0.7518 -1.1052 -0.6545
H 3.4634 0.4945 -1.8794
SMILES: C=CO[C@@H](/C=C/C(C)C)c1ccc(F)cc1

35
C14H19NO
C -1.2908 2.5668 1.8077
N -2.0061 -1.0235 -4.4768
C 1.0262 1.8424 1.2981
H 0.3825 -0.7730 1.2041
C 1.5124 0.9025 0.4852
H -2.1171 2.4984 2.5159
H 0.6198 -1.3234 -4.2318
C -1.8919 -0.5582 -2.0980
O 2.1777 -1.3308 0.3744
H -1.6632 -0.2331 0.0028
H 1.9161 -1.1509 -2.1419
C 0.8490 -0.9758 -2.1286
C -1.1546 -0.4668 -0.9254
H -2.8667 -0.5025 -4.4918
H -1.6429 2.2428 0.8288
C 0.8290 -3.3129 0.7099
C -1.2608 -0.8624 -3.3051
H -0.4283 0.6828 2.3385
C 1.0131 -0.5043 0.3539
H 2.9350 -3.1626 0.6524
H 0.6830 3.2085 3.6365
C 0.1191 -1.0736 -3.3049
C -0.1049 1.7234 2.2762
H 1.1827 1.5602 4.0186
C 0.2217 -0.6726 -0.9241
H 1.4783 2.8294 1.2479
C 0.3524 2.1686 3.6634
C 1.9827 -2.6559 0.5851
H -1.4792 -0.8764 -5.3216
H 2.3241 1.1494 -0.1895
H 0.8683 -4.3743 0.8948
H -2.9636 -0.4063 -2.0783
H -1.0014 3.6161 1.7289
H -0.1382 -2.8469 0.6120
H -0.4633 2.0949 4.3826
SMILES: C=CO[C@@H](/C=C\C(C)C)c1ccc(N)cc1

37
C15H20O2
H 1.4344 -2.1369 0.2283
C -2.1816 0.0581 -1.9995
H 3.7396 -1.7076 -2.4185
C 0.2197 -0.7112 -0.7882
H 0.4643 1.8295 4.8409
H 0.3416 3.2923 2.1203
C 2.8114 -1.8847 -1.8940
C 0.2533 1.2271 3.9572
C 2.0132 -2.9050 -2.2109
H 2.7551 -0.4352 1.5851
H 2.3273 -3.5653 -3.0036
H -3.0524 -1.6008 -0.9287
C 1.7912 -0.2427 1.1252
C 1.4953 -1.0869 -0.0821
O -3.2940 0.5132 -2.6350
H -4.4400 -1.2146 -2.7128
C -1.0029 0.7625 -2.2602
C -2.1588 -1.0343 -1.1391
H 1.0915 0.9292 -1.8581
C 1.3128 2.9763 2.5048
C 1.2847 1.4916 2.8624
H -5.2677 0.3403 -2.9463
H 2.0614 3.1819 1.7411
H 1.0653 -3.0940 -1.7347
O 2.6414 -0.9478 -0.9288
C 0.1810 0.3819 -1.6566
H -0.9385 -2.2624 0.1214
H 0.2466 0.1777 4.2486
H -0.7472 1.4859 3.6062
H 2.2715 1.2006 3.2315
C -4.5008 -0.1770 -2.3800
C -0.9526 -1.4082 -0.5448
H 1.5389 3.5807 3.3834
H -1.0437 1.6035 -2.9374
H 0.0150 0.8610 1.1752
H -4.7531 -0.1514 -1.3186
C 0.9764 0.6727 1.6462
SMILES: C=CO[C@@H](/C=C/C(C)C)c1ccc(OC)cc1

22
C8H9F3O2
O -1.9086 -1.6534 0.6897
C -1.3793 -1.2566 -0.3187
H -2.2017 -2.7714 -1.5552
F 1.1820 -0.6445 3.7344
C -0.3664 -0.0994 -0.2668
O -0.5762 0.6730 -1.4386
C 0.0813 0.6303 2.1251
C -1.6157 -1.8656 -1.6711
C 0.4322 1.5116 -1.8072
H -1.3106 1.5045 0.8616
H 1.8823 1.2467 -0.2649
C -0.5498 0.7400 0.9601
H -0.6657 -2.0829 -2.1589
H -0.1533 1.2962 2.9424
F 2.3806 0.1659 2.1395
H 0.6270 -0.5551 -0.3076
C 1.1702 -0.3447 2.4337
H 2.2850 2.4131 -1.6399
F 1.0673 -1.4943 1.7588
C 1.5938 1.7193 -1.1897
H 0.1675 2.0208 -2.7222
H -2.1417 -1.1535 -2.3044
SMILES: C=CO[C@@H](/C=C\C(F)(F)F)C(C)=O

20
C7H6F6O
F 1.7435 -1.7256 -2.8262
C 0.7112 0.4074 -0.4150
F -0.1310 3.0607 -0.7097
H -0.0623 -1.5068 -0.8571
F -1.4851 1.7541 -1.7658
C -0.5181 0.9590 0.2462
F 2.9973 -0.4737 -1.5995
C 0.7717 -0.8221 -0.9077
C -0.5880 -0.9429 2.3398
H -0.7492 -1.6370 3.1481
H -2.4796 -1.3509 1.4809
C 1.9982 -1.3579 -1.5651
C -1.5566 -0.7931 1.4407
F 2.4486 -2.4450 -0.9254
O -1.5693 0.0360 0.3562
F -2.1068 2.6904 0.0695
H 1.5624 1.0714 -0.4811
H -0.2637 1.3696 1.2284
H 0.3552 -0.4212 2.3007
C -1.0784 2.1276 -0.5580
SMILES: C=CO[C@@H](/C=C/C(F)(F)F)C(F)(F)F